# Geometry, computed (gas phase, Å, at the energy minimum)

## C=C[C@@H](OC(C)=O)OC(=O)CC=O, C8H10O5

23
C=C[C@@H](OC(C)=O)OC(=O)CC=O
O -3.3090 -1.0281 -1.5224
H 2.9110 3.2379 1.2599
H -1.1299 -2.2829 2.4211
H 3.1185 1.9436 -0.0442
C -0.1406 -2.5557 2.0566
C 1.3958 1.7818 1.1491
H 0.7940 2.1791 1.9560
H -2.4648 1.3553 -1.4505
H -1.5708 -1.4295 -2.4519
C -1.7884 0.7493 -2.0459
C -0.3765 0.8220 -1.5333
C 0.2320 -1.6188 0.9526
H 0.5582 -2.4675 2.8837
H 1.5495 0.1763 -0.2777
O 0.2354 -1.8735 -0.2221
O -0.3767 0.8826 -0.1814
C -2.2568 -0.6942 -2.0028
H -1.7821 1.0762 -3.0849
H -0.1645 -3.5696 1.6743
O 0.6112 0.7810 -2.2126
C 0.8612 0.5776 0.4609
O 0.5570 -0.3943 1.4443
C 2.5363 2.3513 0.7711

Rotational constants (GHz): 0.937, 0.669, 0.449

## C=C[C@@H](OC(C)=O)OC(=O)CCC(=O)O, C9H12O6

27
C=C[C@@H](OC(C)=O)OC(=O)CCC(=O)O
O 0.2937 -0.8028 0.0940
H -1.6220 -1.5884 -4.3035
C -0.7082 -1.8935 -3.8075
H 0.9719 0.5925 -1.2577
H -1.7386 0.4303 3.9022
C 2.5632 -0.7461 -0.6836
O 0.5259 1.2870 0.9066
H -0.3003 1.3089 3.4103
O -2.7448 1.7006 1.4140
O 0.7476 -1.2955 -2.0635
O -0.9668 0.1071 -2.4907
C -1.1994 0.8225 3.0387
O -2.0766 3.0143 3.1008
C 3.4547 0.2214 -0.4914
H -2.6775 3.6119 2.6384
C 0.0495 0.1847 0.9782
C -0.8695 -0.2934 2.0699
C 1.1408 -0.4505 -1.0076
H -0.3785 -1.1223 2.5796
C -0.3702 -0.9020 -2.7388
H 4.4802 -0.0039 -0.2397
H -0.8264 -2.8806 -3.3666
H 0.1087 -1.9463 -4.5243
H -1.7706 -0.6873 1.6024
H 3.1712 1.2617 -0.5711
H 2.8224 -1.7931 -0.5920
C -2.0806 1.8628 2.4028

Rotational constants (GHz): 0.915, 0.328, 0.271